Effects of one substituent, computed (isolated molecules, 298.15 K, from a machine-learned potential, ±0.7 kcal/mol)

Addition of methanol to the carbonyl group with CO

substituent	molecule	product	reaction enthalpy (kcal/mol)
carboxy	O=C(O)CC(=O)c1ccc([N+](=O)[O-])cc1	COC(O)(CC(=O)O)c1ccc([N+](=O)[O-])cc1	-13.7
acetoxy	CC(=O)OCC(=O)c1ccc([N+](=O)[O-])cc1	COC(O)(COC(C)=O)c1ccc([N+](=O)[O-])cc1	-12.1
isopropenyl	C=C(C)CC(=O)c1ccc([N+](=O)[O-])cc1	C=C(C)CC(O)(OC)c1ccc([N+](=O)[O-])cc1	-10.8
cyclobutyl	O=C(CC1CCC1)c1ccc([N+](=O)[O-])cc1	COC(O)(CC1CCC1)c1ccc([N+](=O)[O-])cc1	-9.0
H	CC(=O)c1ccc([N+](=O)[O-])cc1	COC(C)(O)c1ccc([N+](=O)[O-])cc1	-8.6
dihydroxyboryl	O=C(CB(O)O)c1ccc([N+](=O)[O-])cc1	COC(O)(CB(O)O)c1ccc([N+](=O)[O-])cc1	-6.9

Bond dissociation enthalpy

substituent	molecule	product	bond dissociation enthalpy (kcal/mol)
ethynyl	C#CCOC(=O)c1cccc(OC(C)=O)c1	C#C[CH]OC(=O)c1cccc(OC(C)=O)c1 + [H]	87.4
carboxy	CC(=O)Oc1cccc(C(=O)OCC(=O)O)c1	CC(=O)Oc1cccc(C(=O)O[CH]C(=O)O)c1 + [H]	92.2
methoxycarbonyl	COC(=O)COC(=O)c1cccc(OC(C)=O)c1	COC(=O)[CH]OC(=O)c1cccc(OC(C)=O)c1 + [H]	92.6
carbamoyl	CC(=O)Oc1cccc(C(=O)OCC(N)=O)c1	CC(=O)Oc1cccc(C(=O)O[CH]C(N)=O)c1 + [H]	92.9
methylthio	CSCOC(=O)c1cccc(OC(C)=O)c1	CS[CH]OC(=O)c1cccc(OC(C)=O)c1 + [H]	94.0
cyclopropyl	CC(=O)Oc1cccc(C(=O)OCC2CC2)c1	CC(=O)Oc1cccc(C(=O)O[CH]C2CC2)c1 + [H]	95.8
mercapto	CC(=O)Oc1cccc(C(=O)OCS)c1	CC(=O)Oc1cccc(C(=O)O[CH]S)c1 + [H]	96.9
methyl	CCOC(=O)c1cccc(OC(C)=O)c1	C[CH]OC(=O)c1cccc(OC(C)=O)c1 + [H]	97.7
aminomethyl	CC(=O)Oc1cccc(C(=O)OCCN)c1	CC(=O)Oc1cccc(C(=O)O[CH]CN)c1 + [H]	98.0
ethyl	CCCOC(=O)c1cccc(OC(C)=O)c1	CC[CH]OC(=O)c1cccc(OC(C)=O)c1 + [H]	98.1
methoxy	COCOC(=O)c1cccc(OC(C)=O)c1	CO[CH]OC(=O)c1cccc(OC(C)=O)c1 + [H]	98.1
isopropyl	CC(=O)Oc1cccc(C(=O)OCC(C)C)c1	CC(=O)Oc1cccc(C(=O)O[CH]C(C)C)c1 + [H]	98.2
acetamido	CC(=O)NCOC(=O)c1cccc(OC(C)=O)c1	CC(=O)N[CH]OC(=O)c1cccc(OC(C)=O)c1 + [H]	98.3
amino	CC(=O)Oc1cccc(C(=O)OCN)c1	CC(=O)Oc1cccc(C(=O)O[CH]N)c1 + [H]	98.3
tert-butyl	CC(=O)Oc1cccc(C(=O)OCC(C)(C)C)c1	CC(=O)Oc1cccc(C(=O)O[CH]C(C)(C)C)c1 + [H]	98.6
methylsulfonyl	CC(=O)Oc1cccc(C(=O)OCS(C)(=O)=O)c1	CC(=O)Oc1cccc(C(=O)O[CH]S(C)(=O)=O)c1 + [H]	98.9
hydroxymethyl	CC(=O)Oc1cccc(C(=O)OCCO)c1	CC(=O)Oc1cccc(C(=O)O[CH]CO)c1 + [H]	99.0
bromo	CC(=O)Oc1cccc(C(=O)OCBr)c1	CC(=O)Oc1cccc(C(=O)O[CH]Br)c1 + [H]	99.2
acetoxy	CC(=O)OCOC(=O)c1cccc(OC(C)=O)c1	CC(=O)O[CH]OC(=O)c1cccc(OC(C)=O)c1 + [H]	99.7
trifluoromethyl	CC(=O)Oc1cccc(C(=O)OCC(F)(F)F)c1	CC(=O)Oc1cccc(C(=O)O[CH]C(F)(F)F)c1 + [H]	99.7

substituent	molecule	product	bond dissociation enthalpy (kcal/mol)
dimethylamino	C=Cc1ccc(N(C)C)[nH]1	C=CC1=CC=C(N(C)C)[N]1 + [H]	73.8
amino	C=Cc1ccc(N)[nH]1	C=CC1=CC=C(N)[N]1 + [H]	75.2
hydroxy	C=Cc1ccc(O)[nH]1	C=CC1=CC=C(O)[N]1 + [H]	75.8
methoxy	C=Cc1ccc(OC)[nH]1	C=CC1=CC=C(OC)[N]1 + [H]	76.4
fluoro	C=Cc1ccc(F)[nH]1	C=CC1=CC=C(F)[N]1 + [H]	80.0
acetamido	C=Cc1ccc(NC(C)=O)[nH]1	C=CC1=CC=C(NC(C)=O)[N]1 + [H]	81.6
cyclopropyl	C=Cc1ccc(C2CC2)[nH]1	C=CC1=CC=C(C2CC2)[N]1 + [H]	83.7
phenyl	C=Cc1ccc(-c2ccccc2)[nH]1	C=CC1=CC=C(c2ccccc2)[N]1 + [H]	83.8
bromo	C=Cc1ccc(Br)[nH]1	C=CC1=CC=C(Br)[N]1 + [H]	84.7
tert-butyl	C=Cc1ccc(C(C)(C)C)[nH]1	C=CC1=CC=C(C(C)(C)C)[N]1 + [H]	86.0
ethyl	C=Cc1ccc(CC)[nH]1	C=CC1=CC=C(CC)[N]1 + [H]	86.2
ethynyl	C#Cc1ccc(C=C)[nH]1	C#CC1=CC=C(C=C)[N]1 + [H]	88.1
H	C=Cc1ccc[nH]1	C=CC1=CC=C[N]1 + [H]	88.9
trifluoromethyl	C=Cc1ccc(C(F)(F)F)[nH]1	C=CC1=CC=C(C(F)(F)F)[N]1 + [H]	89.7
cyano	C=Cc1ccc(C#N)[nH]1	C=CC1=CC=C(C#N)[N]1 + [H]	90.2
acetyl	C=Cc1ccc(C(C)=O)[nH]1	C=CC1=CC=C(C(C)=O)[N]1 + [H]	92.3
nitro	C=Cc1ccc([N+](=O)[O-])[nH]1	C=CC1=CC=C([N+](=O)[O-])[N]1 + [H]	92.4
formyl	C=Cc1ccc(C=O)[nH]1	C=CC1=CC=C(C=O)[N]1 + [H]	92.9
methoxycarbonyl	C=Cc1ccc(C(=O)OC)[nH]1	C=CC1=CC=C(C(=O)OC)[N]1 + [H]	94.1
carboxy	C=Cc1ccc(C(=O)O)[nH]1	C=CC1=CC=C(C(=O)O)[N]1 + [H]	94.4